Computed electron affinities of radicals (gas phase, 298.15 K, ±0.5 kcal/mol):

radical,anion,electron affinity (kcal/mol)
C=CCOC(=O)N[CH]C#N,C=CCOC(=O)N[CH-]C#N,37.4
N#C[C]1CCCC1C#N,N#C[C-]1CCCC1C#N,42.4
COC(=O)[CH]C=Cc1cccc(C(=O)OC)c1,COC(=O)[CH-]C=Cc1cccc(C(=O)OC)c1,48.3
[CH2]C(=O)Nc1ccc(C(=O)OC)o1,[CH2-]C(=O)Nc1ccc(C(=O)OC)o1,52.7
COC(=O)c1ccc([N]C(C)=O)o1,COC(=O)c1ccc([N-]C(C)=O)o1,65.9
COC(C)([O])C(F)(F)F,COC(C)([O-])C(F)(F)F,73.6
C=CCOC(=O)[N]CC#N,C=CCOC(=O)[N-]CC#N,79.5